**Conformers, calculated (isolated molecules, atoms numbered as in the SMILES, hydrogens last, ±0.1 kcal/mol)**

C=Cc1ncccc1C(=O)OC

conformer,shape,relative energy (kcal/mol)
1,C1-C2-C3-N4 -1°; C7-C8-C9-O10 155°; C8-C9-O11-C12 178°,0.00
2,C1-C2-C3-N4 9°; C7-C8-C9-O10 27°; C8-C9-O11-C12 178°,0.80
3,C1-C2-C3-N4 -143°; C7-C8-C9-O10 49°; C8-C9-O11-C12 -178°,2.94
4,C1-C2-C3-N4 140°; C7-C8-C9-O10 130°; C8-C9-O11-C12 176°,3.77

CCN(c1cc[nH]c1P(C)C)[C@@H](C)SC

conformer,shape,relative energy (kcal/mol)
1,C1-C2-N3-C4 61°; C2-N3-C4-C5 45°; N7-C8-P9-C10 -17°; C2-N3-C12-C13 165°; N3-C12-S14-C15 -93°,0.00
2,C1-C2-N3-C4 63°; C2-N3-C4-C5 63°; N7-C8-P9-C10 50°; C2-N3-C12-C13 170°; N3-C12-S14-C15 156°,0.23
3,C1-C2-N3-C4 -149°; C2-N3-C4-C5 -45°; N7-C8-P9-C10 42°; C2-N3-C12-C13 87°; N3-C12-S14-C15 65°,0.49
4,C1-C2-N3-C4 168°; C2-N3-C4-C5 67°; N7-C8-P9-C10 135°; C2-N3-C12-C13 175°; N3-C12-S14-C15 -103°,0.50
5,C1-C2-N3-C4 63°; C2-N3-C4-C5 53°; N7-C8-P9-C10 101°; C2-N3-C12-C13 166°; N3-C12-S14-C15 -95°,0.79

CS(=O)(=O)CC(=O)/C=C\CCl

conformer,shape,relative energy (kcal/mol)
1,C1-S2-C5-C6 67°; S2-C5-C6-O7 -91°; C5-C6-C8-C9 159°; C8-C9-C10-Cl11 -136°,0.00
2,C1-S2-C5-C6 67°; S2-C5-C6-O7 -90°; C5-C6-C8-C9 165°; C8-C9-C10-Cl11 -152°,0.01
3,C1-S2-C5-C6 62°; S2-C5-C6-O7 -100°; C5-C6-C8-C9 -170°; C8-C9-C10-Cl11 138°,0.75

N#CC[C@@H]1CC[C@H](c2ccc(C(F)(F)F)cc2)C1

conformer,shape,relative energy (kcal/mol)
1,C2-C3-C4-C5 58°; C6-C7-C8-C9 122°; C10-C11-C12-F13 -29°,0.00
2,C2-C3-C4-C5 61°; C6-C7-C8-C9 119°; C10-C11-C12-F13 -28°,0.54
3,C2-C3-C4-C5 59°; C6-C7-C8-C9 123°; C10-C11-C12-F13 89°,0.75
4,C2-C3-C4-C5 -62°; C6-C7-C8-C9 131°; C10-C11-C12-F13 30°,1.14
5,C2-C3-C4-C5 -62°; C6-C7-C8-C9 131°; C10-C11-C12-F13 -30°,1.15